# Calculated reaction enthalpies from bond strengths (isolated molecules, 298.15 K, bond dissociation enthalpies in kJ/mol, ±2 kJ/mol)

CC(C#N)C1CC1 + chlorine (ClCl) -> CC(C#N)C1(Cl)CC1 + hydrogen chloride (Cl): ΔH -120.5 kJ/mol
  broken: C-H in CC(C#N)C1CC1 448.9, Cl-Cl in chlorine (ClCl) 242.0
  formed: C-Cl in CC(C#N)C1(Cl)CC1 380.3, H-Cl in hydrogen chloride (Cl) 431.1

CCCC(C)CSC + water (O) -> CSCC(C)CCCO + hydrogen ([H][H]): ΔH 91.7 kJ/mol
  broken: C-H in CCCC(C)CSC 424.3, O-H in water (O) 496.4
  formed: C-O in CSCC(C)CCCO 393.6, H-H in hydrogen ([H][H]) 435.4